Computed effects of one substituent (isolated molecules, 298.15 K, ±0.5 kcal/mol)

Bond dissociation enthalpy:

substituent	molecule	product	bond dissociation enthalpy (kcal/mol)
ethyl	CCc1ccc2c(Cc3ccccc3)c[nH]c2c1	CCc1c[c]c2c(Cc3ccccc3)c[nH]c2c1 + [H]	112.8
methyl	Cc1ccc2c(Cc3ccccc3)c[nH]c2c1	Cc1c[c]c2c(Cc3ccccc3)c[nH]c2c1 + [H]	112.8
aminomethyl	NCc1ccc2c(Cc3ccccc3)c[nH]c2c1	NCc1c[c]c2c(Cc3ccccc3)c[nH]c2c1 + [H]	112.8
methylthio	CSc1ccc2c(Cc3ccccc3)c[nH]c2c1	CSc1c[c]c2c(Cc3ccccc3)c[nH]c2c1 + [H]	112.9
mercapto	Sc1ccc2c(Cc3ccccc3)c[nH]c2c1	Sc1c[c]c2c(Cc3ccccc3)c[nH]c2c1 + [H]	112.9
H	c1ccc(Cc2c[nH]c3ccccc23)cc1	[c]1cccc2[nH]cc(Cc3ccccc3)c12 + [H]	112.9
hydroxymethyl	OCc1ccc2c(Cc3ccccc3)c[nH]c2c1	OCc1c[c]c2c(Cc3ccccc3)c[nH]c2c1 + [H]	112.9
methoxy	COc1ccc2c(Cc3ccccc3)c[nH]c2c1	COc1c[c]c2c(Cc3ccccc3)c[nH]c2c1 + [H]	112.9
bromo	Brc1ccc2c(Cc3ccccc3)c[nH]c2c1	Brc1c[c]c2c(Cc3ccccc3)c[nH]c2c1 + [H]	113.1
hydroxy	Oc1ccc2c(Cc3ccccc3)c[nH]c2c1	Oc1c[c]c2c(Cc3ccccc3)c[nH]c2c1 + [H]	113.1
ethynyl	C#Cc1ccc2c(Cc3ccccc3)c[nH]c2c1	C#Cc1c[c]c2c(Cc3ccccc3)c[nH]c2c1 + [H]	113.1
chloro	Clc1ccc2c(Cc3ccccc3)c[nH]c2c1	Clc1c[c]c2c(Cc3ccccc3)c[nH]c2c1 + [H]	113.2
formyl	O=Cc1ccc2c(Cc3ccccc3)c[nH]c2c1	O=Cc1c[c]c2c(Cc3ccccc3)c[nH]c2c1 + [H]	113.3
fluoro	Fc1ccc2c(Cc3ccccc3)c[nH]c2c1	Fc1c[c]c2c(Cc3ccccc3)c[nH]c2c1 + [H]	113.3
vinyl	C=Cc1ccc2c(Cc3ccccc3)c[nH]c2c1	C=Cc1c[c]c2c(Cc3ccccc3)c[nH]c2c1 + [H]	113.4
amino	Nc1ccc2c(Cc3ccccc3)c[nH]c2c1	Nc1c[c]c2c(Cc3ccccc3)c[nH]c2c1 + [H]	113.4
cyano	N#Cc1ccc2c(Cc3ccccc3)c[nH]c2c1	N#Cc1c[c]c2c(Cc3ccccc3)c[nH]c2c1 + [H]	114.1

substituent	molecule	product	bond dissociation enthalpy (kcal/mol)
methylthio	CSCC(=O)OCOC(C)=O	CSCC([O])=O + [CH2]OC(C)=O	87.8
H	CC(=O)OCOC(C)=O	CC([O])=O + [CH2]OC(C)=O	89.6
tert-butyl	CC(=O)OCOC(=O)CC(C)(C)C	[CH2]OC(C)=O + CC(C)(C)CC([O])=O	89.9
isopropenyl	C=C(C)CC(=O)OCOC(C)=O	C=C(C)CC([O])=O + [CH2]OC(C)=O	89.9
mercapto	CC(=O)OCOC(=O)CS	[CH2]OC(C)=O + [O]C(=O)CS	89.9
aminomethyl	CC(=O)OCOC(=O)CCN	[CH2]OC(C)=O + NCCC([O])=O	90.0
vinyl	C=CCC(=O)OCOC(C)=O	C=CCC([O])=O + [CH2]OC(C)=O	90.2
chloro	CC(=O)OCOC(=O)CCl	[CH2]OC(C)=O + [O]C(=O)CCl	90.6
acetamido	CC(=O)NCC(=O)OCOC(C)=O	CC(=O)NCC([O])=O + [CH2]OC(C)=O	91.0
acetoxy	CC(=O)OCOC(=O)COC(C)=O	[CH2]OC(C)=O + CC(=O)OCC([O])=O	91.2
acetyl	CC(=O)CC(=O)OCOC(C)=O	CC(=O)CC([O])=O + [CH2]OC(C)=O	91.3
phenyl	CC(=O)OCOC(=O)Cc1ccccc1	[CH2]OC(C)=O + [O]C(=O)Cc1ccccc1	91.5
benzyl	CC(=O)OCOC(=O)CCc1ccccc1	[CH2]OC(C)=O + [O]C(=O)CCc1ccccc1	91.5
fluoro	CC(=O)OCOC(=O)CF	[CH2]OC(C)=O + [O]C(=O)CF	91.7
methoxycarbonyl	COC(=O)CC(=O)OCOC(C)=O	COC(=O)CC([O])=O + [CH2]OC(C)=O	91.7
trifluoromethyl	CC(=O)OCOC(=O)CC(F)(F)F	[CH2]OC(C)=O + [O]C(=O)CC(F)(F)F	91.7
nitrosooxy	CC(=O)OCOC(=O)CON=O	[CH2]OC(C)=O + [O]C(=O)CON=O	91.8
formyl	CC(=O)OCOC(=O)CC=O	[CH2]OC(C)=O + [O]C(=O)CC=O	92.0
nitroamino	CC(=O)OCOC(=O)CN[N+](=O)[O-]	[CH2]OC(C)=O + [O]C(=O)CN[N+](=O)[O-]	93.1
phosphono	CC(=O)OCOC(=O)CP(=O)(O)O	[CH2]OC(C)=O + [O]C(=O)CP(=O)(O)O	96.6

Deprotonation enthalpy:

substituent	molecule	product	deprotonation enthalpy (kcal/mol)
4-nitrophenyl	N#CCC(N)(O)c1ccc([N+](=O)[O-])cc1	N#CCC(N)([O-])c1ccc([N+](=O)[O-])cc1	341.9
acetamido	CC(=O)NC(N)(O)CC#N	CC(=O)NC(N)([O-])CC#N	346.0
2-oxopropyl	CC(=O)CC(N)(O)CC#N	CC(=O)CC(N)([O-])CC#N	350.2
isopropenyl	C=C(C)C(N)(O)CC#N	C=C(C)C(N)([O-])CC#N	354.4
H	N#CCC(N)O	N#CCC(N)[O-]	357.6
methyl	CC(N)(O)CC#N	CC(N)([O-])CC#N	358.1